# Calculated bond dissociation enthalpies of CC(C)C1CCCC(C)N1CCO (isolated molecules, 298.15 K, ±0.6 kcal/mol)

bond,radicals formed,bond dissociation enthalpy (kcal/mol)
C-N,CC1CCCC(C(C)C)[N]1 + [CH2]CO,75.1
C-C,C[CH]C + CC1CCC[CH]N1CCO,76.3
C-C,[CH2]N1C(C)CCCC1C(C)C + [CH2]O,77.2
C-C,CC(C)C1CCC[CH]N1CCO + [CH3],80.6
C-C,[CH3] + C[CH]C1CCCC(C)N1CCO,85.4
C-H,CC(C)C1CCCC(C)N1[CH]CO + [H],91.1
C-H,CC(C)[C]1CCCC(C)N1CCO + [H],91.3
C-H,C[C]1CCCC(C(C)C)N1CCO + [H],92.4
C-H,CC(C)C1CCCC(C)N1C[CH]O + [H],92.8
C-H,C[C](C)C1CCCC(C)N1CCO + [H],95.5
C-O,[CH2]CN1C(C)CCCC1C(C)C + [OH],96.1
C-H,CC(C)C1C[CH]CC(C)N1CCO + [H],97.8
C-H,CC(C)C1CC[CH]C(C)N1CCO + [H],98.6
C-H,CC(C)C1[CH]CCC(C)N1CCO + [H],98.9
C-H,[CH2]C1CCCC(C(C)C)N1CCO + [H],100.5
C-H,[CH2]C(C)C1CCCC(C)N1CCO + [H],101.7
O-H,CC(C)C1CCCC(C)N1CC[O] + [H],102.9